Isomers (calculated, isolated molecules, 298.15 K)

C10H10N2O3 (±0.011 eV)

| isomer | ΔH relative to the lowest isomer listed (eV) |
| --- | --- |
| O=C1NC(=O)[C@@H](c2ccncc2)[C@H]1CO | 0.084 |
| O=C1NC(=O)[C@@H](c2ccncc2)[C@@H]1CO | 0.000 |

C11H18O (±0.01 eV)

| isomer | ΔH relative to the lowest isomer listed (eV) |
| --- | --- |
| C=C[C@@H]1CC[C@H](C(C)(C)C)C1=O | 0.031 |
| C=C[C@@H]1CC[C@@H](C(C)(C)C)C1=O | 0.000 |

C6H12ClNO (±0.018 eV)

| isomer | ΔH relative to the lowest isomer listed (eV) |
| --- | --- |
| CON1CCC(Cl)CC1 | 2.452 |
| COCN(C)/C=C/CCl | 2.071 |
| NC[C@@H](Cl)CC[C@H]1CO1 | 1.955 |
| CN(C)[C@@H](O)/C=C/CCl | 1.853 |
| CN(C)CC(=O)CCCl | 1.366 |
| CO[C@@]1(Cl)CCCNC1 | 1.097 |
| C=C(C)C[C@@](N)(O)CCl | 0.963 |
| CCCC(=N)OCCCl | 0.955 |
| CCCOC(=N)CCCl | 0.938 |
| CC(=O)[C@@H](Cl)CCCN | 0.822 |
| CCCC(=O)N(C)CCl | 0.493 |
| CC(=O)NC(C)(C)CCl | 0.000 |

C6H11N4P (±0.02 eV)

| isomer | ΔH relative to the lowest isomer listed (eV) |
| --- | --- |
| CP(C)c1cnnc(NN)c1 | 1.517 |
| C=Cn1nnnc1CP(C)C | 1.429 |
| C=C(CP(C)C)c1nnn[nH]1 | 1.230 |
| Cc1cnnc(NP(C)C)n1 | 0.000 |

C7H13O3P (±0.02 eV)

| isomer | ΔH relative to the lowest isomer listed (eV) |
| --- | --- |
| CC(=O)OCO/C=C/P(C)C | 1.232 |
| CP(C)C/C(O)=C/CC(=O)O | 0.402 |
| CC(=O)OCC(=O)CP(C)C | 0.390 |
| CCC(=O)OC(=O)CP(C)C | 0.088 |
| CP(C)(=O)[C@@H]1C[C@@H](C=O)CO1 | 0.000 |

C4H9O6P (±0.009 eV)

| isomer | ΔH relative to the lowest isomer listed (eV) |
| --- | --- |
| O=P(O)(O)O[C@@H](CO)[C@H]1CO1 | 0.007 |
| O=P(O)(O)O[C@@H](CO)[C@@H]1CO1 | 0.000 |

C11H19NOS2 (±0.011 eV)

| isomer | ΔH relative to the lowest isomer listed (eV) |
| --- | --- |
| C1CCS[C@@]23NCS[C@H]2CCO[C@@H]3CC1 | 0.429 |
| C1CCS[C@@]23NCS[C@H]2CCO[C@H]3CC1 | 0.178 |
| C1CCS[C@@]23NCS[C@@H]2CCO[C@H]3CC1 | 0.005 |
| C1CCS[C@@]23NCS[C@@H]2CCO[C@@H]3CC1 | 0.000 |

C7H10N8O (±0.011 eV)

| isomer | ΔH relative to the lowest isomer listed (eV) |
| --- | --- |
| CC(C)(c1n[nH]c(/C=N/O)n1)n1cnnn1 | 0.047 |
| CC(C)(c1n[nH]c(/C=N\O)n1)n1cnnn1 | 0.000 |